Computed positions (Å) and forces (kcal/mol/Å, ±0.2), one bond to hydrogen stretched or pressed. Atoms in the order of the SMILES, hydrogens last

molecule                        bond     relaxed length (Å)  length (Å)  force on H, away from its neighbour (kcal/mol/Å)  energy above the relaxed shape (kcal/mol)
O=C(O)Cc1cccc(/C=C/c2ccccc2)c1  C15–H29  1.082               0.995       88.7                                              3.5
CC(=O)[C@@H]1C[C@H]1/C=C\CO     C6–H17   1.080               1.296       -96.5                                             12.8
C/N=C(\CC1CCC1)c1ccc(C)cc1      C6–H22   1.088               0.957       147.4                                             8.4

# O=C(O)Cc1cccc(/C=C/c2ccccc2)c1

atom x y z Fx Fy Fz
O1 2.140 -3.966 0.685 -0.1 -0.1 0.0
C2 1.755 -4.175 -0.435 0.6 -0.3 -0.5
O3 2.571 -4.597 -1.423 -0.5 0.1 0.2
C4 0.346 -3.968 -0.927 -0.6 -0.2 0.7
C5 0.222 -2.605 -1.567 0.1 0.3 -0.5
C6 0.374 -2.453 -2.946 0.0 1.0 0.3
C7 0.285 -1.189 -3.515 0.0 -1.2 1.0
C8 0.048 -0.079 -2.714 0.0 1.0 -0.5
C9 -0.099 -0.208 -1.330 -0.1 -0.4 0.1
C10 -0.340 0.996 -0.531 0.5 -0.5 0.0
C11 -0.419 1.055 0.807 -0.3 0.5 0.4
C12 -0.658 2.257 1.608 -0.1 -0.3 0.1
C13 -0.784 3.538 1.054 0.1 0.8 -0.9
C14 -1.010 4.641 1.863 0.2 -2.0 -0.7
C15 -1.119 4.493 3.244 13.8 -67.6 -49.2
C16 -0.997 3.231 3.808 0.7 -1.7 -2.1
C17 -0.766 2.126 2.996 -0.2 -0.1 0.8
C18 -0.009 -1.489 -0.773 0.0 -0.4 0.3
H19 3.456 -4.652 -1.041 0.3 0.1 0.2
H20 0.098 -4.747 -1.646 0.1 0.2 0.1
H21 -0.313 -4.046 -0.065 0.3 0.0 -0.6
H22 0.565 -3.319 -3.564 -0.1 -0.3 -0.2
H23 0.399 -1.069 -4.582 0.0 0.2 -0.6
H24 -0.023 0.904 -3.162 0.0 -0.4 0.2
H25 -0.453 1.906 -1.108 -0.1 0.5 -0.4
H26 -0.300 0.145 1.384 0.1 -0.2 0.1
H27 -0.701 3.677 -0.015 0.1 -0.1 0.1
H28 -1.103 5.621 1.416 0.0 0.2 0.1
H29 -1.282 5.288 3.820 -14.5 70.8 51.4
H30 -1.078 3.103 4.877 -0.1 0.1 0.4
H31 -0.670 1.143 3.439 0.1 -0.1 0.0
H32 -0.121 -1.628 0.295 0.0 0.1 -0.3

# CC(=O)[C@@H]1C[C@H]1/C=C\CO

atom x y z Fx Fy Fz
C1 -1.069 -1.847 -2.759 -0.3 -0.1 -0.6
C2 -0.548 -1.840 -1.348 0.5 -0.4 0.2
O3 -0.985 -2.579 -0.491 -0.4 -0.6 -0.3
C4 0.536 -0.866 -1.048 -2.7 -0.4 2.5
C5 1.521 -1.235 0.030 -2.5 -0.5 2.4
C6 0.484 -0.204 0.326 -65.4 -28.1 47.0
C7 0.881 1.211 0.418 -4.0 -1.1 3.1
C8 0.282 2.171 1.132 -0.7 0.3 0.6
C9 -0.916 2.008 2.013 -0.3 0.5 -0.4
O10 -0.636 2.411 3.350 -0.5 0.6 -0.1
H11 -0.256 -2.071 -3.450 0.0 -0.1 0.1
H12 -1.446 -0.857 -3.016 -0.1 0.0 0.1
H13 -1.858 -2.585 -2.861 0.1 0.3 0.0
H14 0.888 -0.255 -1.866 -0.3 0.6 -0.3
H15 1.382 -2.210 0.473 0.3 0.0 -0.5
H16 2.540 -0.900 -0.102 0.2 0.2 0.4
H17 -0.511 -0.614 1.048 74.2 29.3 -54.3
H18 1.755 1.482 -0.165 0.6 -0.6 -0.4
H19 0.701 3.170 1.108 0.2 0.0 -0.1
H20 -1.718 2.665 1.681 0.4 -0.1 0.1
H21 -1.295 0.986 1.988 0.0 0.8 0.2
H22 0.106 1.889 3.660 0.7 -0.4 0.2

# C/N=C(\CC1CCC1)c1ccc(C)cc1

atom x y z Fx Fy Fz
C1 0.735 0.524 3.428 0.1 -0.2 -0.5
N2 0.541 -0.445 2.361 0.0 0.1 -0.2
C3 0.671 -0.086 1.141 0.2 0.2 0.7
C4 0.994 1.314 0.671 0.5 0.1 -0.3
C5 -0.187 1.970 -0.027 -1.0 0.7 2.4
C6 -0.082 3.461 -0.419 -39.8 -30.6 132.1
C7 -1.577 3.607 -0.062 0.0 -0.7 2.0
C8 -1.444 2.330 0.798 -1.3 -1.2 -0.8
C9 0.461 -1.134 0.103 -0.4 -0.3 0.2
C10 -0.170 -2.334 0.447 0.5 0.2 -1.0
C11 -0.359 -3.331 -0.497 0.0 0.5 0.3
C12 0.073 -3.172 -1.815 0.1 0.5 -0.2
C13 -0.100 -4.271 -2.825 0.8 -0.8 0.5
C14 0.693 -1.974 -2.159 -0.1 -0.1 0.0
C15 0.881 -0.967 -1.217 -0.1 -0.5 0.0
H16 1.748 0.932 3.423 0.0 0.0 0.1
H17 0.033 1.357 3.360 -0.1 0.2 0.0
H18 0.578 0.025 4.379 -0.1 -0.1 0.2
H19 1.848 1.282 -0.010 -0.3 -0.1 0.3
H20 1.293 1.932 1.516 -0.2 -0.2 -0.2
H21 -0.488 1.384 -0.897 0.0 0.0 -0.5
H22 0.200 3.675 -1.308 42.2 32.3 -137.5
H23 0.544 3.999 0.295 -0.9 -0.7 2.2
H24 -1.897 4.521 0.431 -0.1 -0.2 -0.1
H25 -2.207 3.432 -0.932 0.1 0.0 -0.2
H26 -1.173 2.582 1.823 0.2 0.3 0.4
H27 -2.270 1.622 0.810 0.3 0.2 0.2
H28 -0.501 -2.464 1.466 -0.2 -0.1 0.4
H29 -0.856 -4.249 -0.210 -0.1 -0.4 0.1
H30 0.771 -4.929 -2.830 -0.5 0.3 -0.1
H31 -0.971 -4.881 -2.595 -0.3 0.1 0.0
H32 -0.217 -3.869 -3.829 -0.1 0.3 -0.4
H33 1.032 -1.821 -3.176 0.0 0.0 0.2
H34 1.368 -0.053 -1.526 0.1 0.1 -0.1